Tautomeric equilibria, computed (gas phase, 298.15 K, from a machine-learned potential, ±0.03 eV):

| tautomer A | tautomer B | ΔH (A to B) (eV) | ΔG (A to B) (eV) | B at equilibrium (%) |
| --- | --- | --- | --- | --- |
| C=CCOC(O)=C(N)N(C)C | C=CCOC(=O)C(N)N(C)C | -1.016 | -0.986 | >99 |
| C=CCOC(O)C(=N)N(C)C | C=CCOC(=O)C(N)N(C)C | -0.538 | -0.539 | >99 |
| NCc1cccc(C(=O)NC=C(N)O)c1 | NCc1cccc(C(=O)NCC(N)=O)c1 | -0.883 | -0.894 | >99 |
| N=C(O)CNC(=O)c1cccc(CN)c1 | NCc1cccc(C(=O)NCC(N)=O)c1 | -0.500 | -0.522 | >99 |
| NCc1cccc(C(O)=NCC(N)=O)c1 | NCc1cccc(C(=O)NCC(N)=O)c1 | -0.526 | -0.539 | >99 |
| N=C(O)CN=C(O)c1cccc(CN)c1 | NCc1cccc(C(=O)NCC(N)=O)c1 | -1.141 | -1.129 | >99 |
| COCCC=C(O)O | COCCCC(=O)O | -0.923 | -0.957 | >99 |
| CC#CC1CCC1C(=N)O | CC#CC1CCC1C(N)=O | -0.538 | -0.552 | >99 |
| CC#CC1CCC1=C(N)O | CC#CC1CCC1C(N)=O | -1.061 | -1.055 | >99 |
| C=C(O)N=c1ccc2ccc(SC)[nH]c-2c1 | CSc1ccc2ccc(NC(C)=O)cc2n1 | -2.080 | -2.099 | >99 |
| CSc1ccc2ccc(N=C(C)O)cc2n1 | CSc1ccc2ccc(NC(C)=O)cc2n1 | -0.415 | -0.437 | >99 |
| CSc1ccc2ccc(=NC(C)=O)cc-2[nH]1 | CSc1ccc2ccc(NC(C)=O)cc2n1 | -1.321 | -1.310 | >99 |
| C=C(O)Nc1ccc2ccc(SC)nc2c1 | CSc1ccc2ccc(NC(C)=O)cc2n1 | -1.030 | -1.060 | >99 |
| C=C(O)OCCc1cccc(C)c1 | CC(=O)OCCc1cccc(C)c1 | -1.121 | -1.140 | >99 |
| COC=C(O)c1cccc(SC)c1 | COCC(=O)c1cccc(SC)c1 | -0.321 | -0.292 | >99 |
| CC(C)(C)CC(C=CO)c1ccc(N)cc1 | CC(C)(C)CC(CC=O)c1ccc(N)cc1 | -0.369 | -0.382 | >99 |